Acidities (computed, gas phase, 298.15 K, from a machine-learned potential, ±1.8 kJ/mol)

C#CCOCBr

ion formed   atom  deprotonation enthalpy (kJ/mol)
[C-]#CCOCBr  C     1531.0

C#CCOCC#N

ion formed     atom  deprotonation enthalpy (kJ/mol)
[C-]#CCOCC#N   C     1526.8
C#CCO[CH-]C#N  C     1549.6

C#CCOCC(=O)OC

ion formed         atom  deprotonation enthalpy (kJ/mol)
C#CCO[CH-]C(=O)OC  C     1534.3
[C-]#CCOCC(=O)OC   C     1547.2